Bond dissociation enthalpy by substituent (calculated, gas phase, 298.15 K, ±2 kJ/mol)

substituent: molecule | product | bond dissociation enthalpy (kJ/mol)
H: CC(=O)c1ccccc1 | CC(=O)c1[c]cccc1 + [H] | 468
carboxymethyl: CC(=O)c1ccc(CC(=O)O)cc1 | CC(=O)c1[c]cc(CC(=O)O)cc1 + [H] | 468
hydroxy: CC(=O)c1ccc(O)cc1 | CC(=O)c1[c]cc(O)cc1 + [H] | 468
cyanomethyl: CC(=O)c1ccc(CC#N)cc1 | CC(=O)c1[c]cc(CC#N)cc1 + [H] | 473
isopropyl: CC(=O)c1ccc(C(C)C)cc1 | CC(=O)c1[c]cc(C(C)C)cc1 + [H] | 479

tert-butyl: CC(C)(C)c1cccc(C(=O)NCO)c1 | CC(C)(C)c1cccc(C(=O)[N]CO)c1 + [H] | 449
cyclopropyl: O=C(NCO)c1cccc(C2CC2)c1 | O=C([N]CO)c1cccc(C2CC2)c1 + [H] | 449
vinyl: C=Cc1cccc(C(=O)NCO)c1 | C=Cc1cccc(C(=O)[N]CO)c1 + [H] | 449
chloro: O=C(NCO)c1cccc(Cl)c1 | O=C([N]CO)c1cccc(Cl)c1 + [H] | 450
carbamoyl: NC(=O)c1cccc(C(=O)NCO)c1 | NC(=O)c1cccc(C(=O)[N]CO)c1 + [H] | 453

isopropyl: CC(C)c1cccnc1C(F)(F)F | CC(C)c1cc[c]nc1C(F)(F)F + [H] | 452
H: FC(F)(F)c1ccccn1 | FC(F)(F)c1ccc[c]n1 + [H] | 453
benzyl: FC(F)(F)c1ncccc1Cc1ccccc1 | FC(F)(F)c1n[c]ccc1Cc1ccccc1 + [H] | 453
cyclopropyl: FC(F)(F)c1ncccc1C1CC1 | FC(F)(F)c1n[c]ccc1C1CC1 + [H] | 453
chloro: FC(F)(F)c1ncccc1Cl | FC(F)(F)c1n[c]ccc1Cl + [H] | 456